## Tautomers, calculated (gas phase, 298.15 K, ±0.011 to 0.03 eV)

tautomer A	tautomer B	ΔH (A to B) (eV)	ΔG (A to B) (eV)
OC1=CC1c1cccs1	O=C1CC1c1cccs1	-0.890	-0.882
OC1=C(c2cccs2)C1	O=C1CC1c1cccs1	-0.777	-0.754
O=C1CC(c2ccccc2)OC1O	O=C1OC(c2ccccc2)CC1O	-0.601	-0.588
OC1=C(O)OC(c2ccccc2)C1	O=C1OC(c2ccccc2)CC1O	-1.197	-1.165
OC1=CC(c2ccccc2)OC1O	O=C1OC(c2ccccc2)CC1O	-0.969	-0.963
Cc1c[nH]c(N)n1	Cc1cnc(N)[nH]1	0.033	0.033
Cc1c[nH]c(=N)[nH]1	Cc1cnc(N)[nH]1	-0.405	-0.372
N=C(O)c1cc(C(=O)O)no1	NC(=O)c1cc(C(=O)O)no1	-0.522	-0.542
CS(=O)(=O)CC(O)=Nc1cccc(CO)c1	CS(=O)(=O)CC(=O)Nc1cccc(CO)c1	-0.559	-0.567
CS(=O)(=O)C=C(O)Nc1cccc(CO)c1	CS(=O)(=O)CC(=O)Nc1cccc(CO)c1	-0.613	-0.629
C=CCC=S	C=CC=CS	-0.256	-0.242
C=C(O)OCC(C)OC	COC(C)COC(C)=O	-1.145	-1.130
C#Cc1cc(Cl)n[nH]1	C#Cc1cc(Cl)[nH]n1	0.086	0.086
CC(=O)Nc1cc(N=C(C)O)[nH]n1	CC(=O)Nc1cc(NC(C)=O)[nH]n1	-0.474	-0.493
C=C(O)Nc1cc(=NC(C)=O)[nH][nH]1	CC(=O)Nc1cc(NC(C)=O)[nH]n1	-1.854	-1.897
C=C(O)Nc1cc(NC(C)=O)n[nH]1	CC(=O)Nc1cc(NC(C)=O)[nH]n1	-1.187	-1.194
CC(=O)NC1=NN=C(NC(C)=O)C1	CC(=O)Nc1cc(NC(C)=O)[nH]n1	-0.566	-0.569
C#Cc1cc(SC)[nH]n1	C#Cc1cc(SC)n[nH]1	-0.090	-0.091
CC(C)(C)c1cccc(C(=O)OC=C(O)O)c1	CC(C)(C)c1cccc(C(=O)OCC(=O)O)c1	-1.049	-1.059
COC(O)=COO	COC(=O)COO	-1.073	-1.047